Calculated conformers (gas phase, atoms numbered as in the SMILES, hydrogens last, from a machine-learned potential, ±0.004 eV):

C=C[C@@]1(OC(F)(F)F)C[C@@H](N)Cc2c[nH]cc21

{"conformer": "1", "shape": "C1-C2-C3-O4 -2°; C2-C3-O4-C5 -95°; C3-O4-C5-F6 50°; C9-C10-N11-H24 -66°", "energy_above_the_lowest_ev": 0.000}
{"conformer": "2", "shape": "C1-C2-C3-O4 151°; C2-C3-O4-C5 -81°; C3-O4-C5-F6 162°; C9-C10-N11-H24 -65°", "energy_above_the_lowest_ev": 0.003}
{"conformer": "3", "shape": "C1-C2-C3-O4 152°; C2-C3-O4-C5 -81°; C3-O4-C5-F6 42°; C9-C10-N11-H24 57°", "energy_above_the_lowest_ev": 0.008}
{"conformer": "4", "shape": "C1-C2-C3-O4 152°; C2-C3-O4-C5 -81°; C3-O4-C5-F6 -80°; C9-C10-N11-H24 66°", "energy_above_the_lowest_ev": 0.028}
{"conformer": "5", "shape": "C1-C2-C3-O4 11°; C2-C3-O4-C5 83°; C3-O4-C5-F6 -161°; C9-C10-N11-H24 -66°", "energy_above_the_lowest_ev": 0.072}

C=C[C@@]1(OC(F)(F)F)C[C@H](N)Cc2c[nH]cc21

{"conformer": "1", "shape": "C1-C2-C3-O4 128°; C2-C3-O4-C5 161°; C3-O4-C5-F6 42°; C9-C10-N11-H24 65°", "energy_above_the_lowest_ev": 0.000}
{"conformer": "2", "shape": "C1-C2-C3-O4 148°; C2-C3-O4-C5 -82°; C3-O4-C5-F6 43°; C9-C10-N11-H24 -69°", "energy_above_the_lowest_ev": 0.013}
{"conformer": "3", "shape": "C1-C2-C3-O4 121°; C2-C3-O4-C5 83°; C3-O4-C5-F6 -166°; C9-C10-N11-H24 60°", "energy_above_the_lowest_ev": 0.025}
{"conformer": "4", "shape": "C1-C2-C3-O4 3°; C2-C3-O4-C5 -156°; C3-O4-C5-F6 -36°; C9-C10-N11-H24 -59°", "energy_above_the_lowest_ev": 0.050}
{"conformer": "5", "shape": "C1-C2-C3-O4 5°; C2-C3-O4-C5 88°; C3-O4-C5-F6 80°; C9-C10-N11-H24 59°", "energy_above_the_lowest_ev": 0.085}

C[C@@]1(F)N[C@@H]1NC(=O)c1ccc[nH]1

{"conformer": "1", "shape": "N4-C5-N6-C7 173°; C5-N6-C7-O8 -4°; N6-C7-C9-C10 2°", "energy_above_the_lowest_ev": 0.000}
{"conformer": "2", "shape": "N4-C5-N6-C7 109°; C5-N6-C7-O8 -2°; N6-C7-C9-C10 0°", "energy_above_the_lowest_ev": 0.029}
{"conformer": "3", "shape": "N4-C5-N6-C7 98°; C5-N6-C7-O8 168°; N6-C7-C9-C10 -12°", "energy_above_the_lowest_ev": 0.086}
{"conformer": "4", "shape": "N4-C5-N6-C7 104°; C5-N6-C7-O8 170°; N6-C7-C9-C10 -17°", "energy_above_the_lowest_ev": 0.132}

C[C@@]1(F)N[C@H]1NC(=O)c1ccc[nH]1

{"conformer": "1", "shape": "N4-C5-N6-C7 156°; C5-N6-C7-O8 3°; N6-C7-C9-C10 0°", "energy_above_the_lowest_ev": 0.000}
{"conformer": "2", "shape": "N4-C5-N6-C7 157°; C5-N6-C7-O8 176°; N6-C7-C9-C10 -3°", "energy_above_the_lowest_ev": 0.059}
{"conformer": "3", "shape": "N4-C5-N6-C7 5°; C5-N6-C7-O8 2°; N6-C7-C9-C10 -3°; hydrogen bond N4-H···O8 2.04 Å", "energy_above_the_lowest_ev": 0.091}
{"conformer": "4", "shape": "N4-C5-N6-C7 142°; C5-N6-C7-O8 -11°; N6-C7-C9-C10 3°", "energy_above_the_lowest_ev": 0.092}
{"conformer": "5", "shape": "N4-C5-N6-C7 -93°; C5-N6-C7-O8 -164°; N6-C7-C9-C10 5°", "energy_above_the_lowest_ev": 0.111}

CCNC(=O)c1cccc(C(C)(C)C)c1

{"conformer": "1", "shape": "C1-C2-N3-C4 77°; C2-N3-C4-O5 5°; N3-C4-C6-C7 -23°; C9-C10-C11-C12 120°", "energy_above_the_lowest_ev": 0.000}
{"conformer": "2", "shape": "C1-C2-N3-C4 85°; C2-N3-C4-O5 1°; N3-C4-C6-C7 27°; C9-C10-C11-C12 0°", "energy_above_the_lowest_ev": 0.009}
{"conformer": "3", "shape": "C1-C2-N3-C4 78°; C2-N3-C4-O5 6°; N3-C4-C6-C7 154°; C9-C10-C11-C12 -3°", "energy_above_the_lowest_ev": 0.014}
{"conformer": "4", "shape": "C1-C2-N3-C4 169°; C2-N3-C4-O5 -5°; N3-C4-C6-C7 22°; C9-C10-C11-C12 0°", "energy_above_the_lowest_ev": 0.020}
{"conformer": "5", "shape": "C1-C2-N3-C4 -82°; C2-N3-C4-O5 0°; N3-C4-C6-C7 156°; C9-C10-C11-C12 180°", "energy_above_the_lowest_ev": 0.021}

COC(=O)C(=O)CCC(=O)O

{"conformer": "1", "shape": "C1-O2-C3-O4 0°; O2-C3-C5-O6 -9°; C3-C5-C7-C8 -172°; C5-C7-C8-C9 68°; C7-C8-C9-O10 8°", "energy_above_the_lowest_ev": 0.000}
{"conformer": "2", "shape": "C1-O2-C3-O4 0°; O2-C3-C5-O6 -1°; C3-C5-C7-C8 180°; C5-C7-C8-C9 180°; C7-C8-C9-O10 -1°", "energy_above_the_lowest_ev": 0.048}
{"conformer": "3", "shape": "C1-O2-C3-O4 0°; O2-C3-C5-O6 3°; C3-C5-C7-C8 179°; C5-C7-C8-C9 -61°; C7-C8-C9-O10 156°", "energy_above_the_lowest_ev": 0.068}
{"conformer": "4", "shape": "C1-O2-C3-O4 0°; O2-C3-C5-O6 -1°; C3-C5-C7-C8 179°; C5-C7-C8-C9 179°; C7-C8-C9-O10 113°", "energy_above_the_lowest_ev": 0.091}
{"conformer": "5", "shape": "C1-O2-C3-O4 0°; O2-C3-C5-O6 -9°; C3-C5-C7-C8 77°; C5-C7-C8-C9 -180°; C7-C8-C9-O10 4°", "energy_above_the_lowest_ev": 0.094}